**Computed tautomers (isolated molecules, 298.15 K, ±0.02 eV)**

| tautomer A | tautomer B | ΔH (A to B) (eV) | ΔG (A to B) (eV) | B at equilibrium (%) |
| --- | --- | --- | --- | --- |
| C=C(O)c1ccc(S(C)(=O)=O)[nH]1 | CC(=O)c1ccc(S(C)(=O)=O)[nH]1 | -0.580 | -0.607 | >99 |
| CC(O)=C1C=CC(S(C)(=O)=O)=N1 | CC(=O)c1ccc(S(C)(=O)=O)[nH]1 | -0.679 | -0.703 | >99 |
| C=C(O)C1C=CC(S(C)(=O)=O)=N1 | CC(=O)c1ccc(S(C)(=O)=O)[nH]1 | -1.511 | -1.528 | >99 |
| C=C(O)C1=CCC(S(C)(=O)=O)=N1 | CC(=O)c1ccc(S(C)(=O)=O)[nH]1 | -1.300 | -1.320 | >99 |
| N=C1CC(C(F)(F)F)=NN1 | Nc1cc(C(F)(F)F)[nH]n1 | -0.639 | -0.615 | >99 |
| Nc1cc(C(F)(F)F)n[nH]1 | Nc1cc(C(F)(F)F)[nH]n1 | -0.051 | -0.037 | 81 |
| NC1=NN=C(C(F)(F)F)C1 | Nc1cc(C(F)(F)F)[nH]n1 | -0.637 | -0.632 | >99 |
| N=c1cc(C(F)(F)F)[nH][nH]1 | Nc1cc(C(F)(F)F)[nH]n1 | -0.983 | -0.998 | >99 |
| C#CCC=C(S)C1=CCC(=N)C=C1 | C#CCCC(=S)c1ccc(N)cc1 | -1.313 | -1.260 | >99 |
| C#CCCC(=S)C1C=CC(=N)C=C1 | C#CCCC(=S)c1ccc(N)cc1 | -1.293 | -1.291 | >99 |
| C#CCC=C(S)c1ccc(N)cc1 | C#CCCC(=S)c1ccc(N)cc1 | -0.132 | -0.102 | 98 |
| C#CCCC(S)=C1C=CC(=N)C=C1 | C#CCCC(=S)c1ccc(N)cc1 | -0.854 | -0.824 | >99 |
| C=Cc1csc(C(=C)O)n1 | C=Cc1csc(C(C)=O)n1 | -0.408 | -0.443 | >99 |